**Calculated electron affinities of radicals (gas phase, 298.15 K, ±2 kJ/mol)**

radical,anion,electron affinity (kJ/mol)
[NH]Cc1cccc(C(=O)NCC2CC2)c1,[NH-]Cc1cccc(C(=O)NCC2CC2)c1,131.8
[NH]Cc1cccc(C(=O)NCO)c1,[NH-]Cc1cccc(C(=O)NCO)c1,134.8
[NH]Cc1cccc(C(=O)NCCO)c1,[NH-]Cc1cccc(C(=O)NCCO)c1,147.1
[NH]Cc1cccc(C(=O)NCBr)c1,[NH-]Cc1cccc(C(=O)NCBr)c1,148.7
[NH]c1cccc(C(=O)NCC2CC2)c1,[NH-]c1cccc(C(=O)NCC2CC2)c1,185.9
[NH]c1cccc(C(=O)NCCO)c1,[NH-]c1cccc(C(=O)NCCO)c1,204.0
NCc1cccc(C(=O)NC[O])c1,NCc1cccc(C(=O)NC[O-])c1,250.7
Nc1cccc(C(=O)NCC[O])c1,Nc1cccc(C(=O)NCC[O-])c1,250.8
NCc1cccc(C(=O)NCC[O])c1,NCc1cccc(C(=O)NCC[O-])c1,258.5
Nc1cccc(C(=O)[N]CC2CC2)c1,Nc1cccc(C(=O)[N-]CC2CC2)c1,281.0
NCc1cccc(C(=O)[N]CC2CC2)c1,NCc1cccc(C(=O)[N-]CC2CC2)c1,295.7
Nc1cccc(C(=O)[N]CCO)c1,Nc1cccc(C(=O)[N-]CCO)c1,308.4
NCc1cccc(C(=O)[N]CO)c1,NCc1cccc(C(=O)[N-]CO)c1,316.9
NCc1cccc(C(=O)[N]CCO)c1,NCc1cccc(C(=O)[N-]CCO)c1,320.0